## Computed electron affinities of radicals (isolated molecules, 298.15 K, ±2 kJ/mol)

radical	anion	electron affinity (kJ/mol)
COC(=O)[C]1CCC(C2CC2)C1	COC(=O)[C-]1CCC(C2CC2)C1	131.0
N#CCC([NH])Cc1ccccc1	N#CCC([NH-])Cc1ccccc1	158.7
N#C[CH]C(N)Cc1ccccc1	N#C[CH-]C(N)Cc1ccccc1	171.0
[NH]c1ccc(COC=O)cc1	[NH-]c1ccc(COC=O)cc1	190.9
C[C](C(=O)O)[Si](C)(C)C	C[C-](C(=O)O)[Si](C)(C)C	192.3
CS[N]C(N)=O	CS[N-]C(N)=O	198.1
CS[CH]C(=O)OCF	CS[CH-]C(=O)OCF	201.2
CSNC([NH])=O	CSNC([NH-])=O	277.6
[C]#CC=CCC	[C-]#CC=CCC	290.5
CC(C([O])=O)[Si](C)(C)C	CC(C(=O)[O-])[Si](C)(C)C	331.0
N#CC([O])(CCO)Cc1cccs1	N#CC([O-])(CCO)Cc1cccs1	356.4
[O]P(=O)(O)OC=CCO	O=P([O-])(O)OC=CCO	452.1